# Electron affinities of radicals (computed, gas phase, 298.15 K, machine-learned potential, ±2 kJ/mol)

radical: anion, electron affinity (kJ/mol)
O=C(O)[CH]c1cccnc1C1CCC1: O=C(O)[CH-]c1cccnc1C1CCC1, 222
O=C(O)[CH]c1cccnc1-c1ccccc1: O=C(O)[CH-]c1cccnc1-c1ccccc1, 228
O=C(O)[CH]c1cccnc1B(O)O: O=C(O)[CH-]c1cccnc1B(O)O, 251
[O]B(O)c1ncccc1CC(=O)O: O=C(O)Cc1cccnc1B([O-])O, 324
[O]C(=O)Cc1cccnc1C1CCC1: O=C([O-])Cc1cccnc1C1CCC1, 359
[O]C(=O)Cc1cccnc1-c1ccccc1: O=C([O-])Cc1cccnc1-c1ccccc1, 371